**Calculated conformers (gas phase, atoms numbered as in the SMILES, hydrogens last, from a machine-learned potential, ±0.004 eV)**

CN(C)[P@H]CF:

| conformer | shape | energy above the lowest (eV) |
| --- | --- | --- |
| 1 | C1-N2-P4-C5 67°; N2-P4-C5-F6 -61° | 0.000 |
| 2 | C1-N2-P4-C5 -101°; N2-P4-C5-F6 80° | 0.029 |
| 3 | C1-N2-P4-C5 71°; N2-P4-C5-F6 -165° | 0.105 |
| 4 | C1-N2-P4-C5 -100°; N2-P4-C5-F6 -171° | 0.124 |
| 5 | C1-N2-P4-C5 -81°; N2-P4-C5-F6 90° | 0.198 |

CN(C)[P@H]C[S@](C)=O:

| conformer | shape | energy above the lowest (eV) |
| --- | --- | --- |
| 1 | C1-N2-P4-C5 -104°; N2-P4-C5-S6 84°; P4-C5-S6-C7 67° | 0.000 |
| 2 | C1-N2-P4-C5 50°; N2-P4-C5-S6 -88°; P4-C5-S6-C7 -76° | 0.077 |
| 3 | C1-N2-P4-C5 64°; N2-P4-C5-S6 88°; P4-C5-S6-C7 -78° | 0.085 |
| 4 | C1-N2-P4-C5 48°; N2-P4-C5-S6 -174°; P4-C5-S6-C7 -72° | 0.113 |
| 5 | C1-N2-P4-C5 51°; N2-P4-C5-S6 -163°; P4-C5-S6-C7 178° | 0.127 |

CN(C)[P@H]C[N+](=O)[O-]:

| conformer | shape | energy above the lowest (eV) |
| --- | --- | --- |
| 1 | C1-N2-P4-C5 -98°; N2-P4-C5-N6 -47°; P4-C5-N6-O7 -75° | 0.000 |
| 2 | C1-N2-P4-C5 44°; N2-P4-C5-N6 80°; P4-C5-N6-O7 -75° | 0.013 |
| 3 | C1-N2-P4-C5 52°; N2-P4-C5-N6 -171°; P4-C5-N6-O7 -99° | 0.124 |
| 4 | C1-N2-P4-C5 -145°; N2-P4-C5-N6 -136°; P4-C5-N6-O7 102° | 0.144 |

COC(=O)C[P@H]CC#N:

| conformer | shape | energy above the lowest (eV) |
| --- | --- | --- |
| 1 | C1-O2-C3-O4 2°; O2-C3-C5-P6 -158°; C3-C5-P6-C7 -74°; C5-P6-C7-C8 -44° | 0.000 |
| 2 | C1-O2-C3-O4 1°; O2-C3-C5-P6 95°; C3-C5-P6-C7 58°; C5-P6-C7-C8 -163° | 0.050 |
| 3 | C1-O2-C3-O4 0°; O2-C3-C5-P6 -159°; C3-C5-P6-C7 48°; C5-P6-C7-C8 61° | 0.060 |
| 4 | C1-O2-C3-O4 -1°; O2-C3-C5-P6 164°; C3-C5-P6-C7 169°; C5-P6-C7-C8 -47° | 0.079 |
| 5 | C1-O2-C3-O4 1°; O2-C3-C5-P6 -61°; C3-C5-P6-C7 178°; C5-P6-C7-C8 -48° | 0.088 |